Effects of one substituent, computed (gas phase, 298.15 K, ±0.6 kcal/mol):

**Deprotonation enthalpy**

| substituent | molecule | product | deprotonation enthalpy (kcal/mol) |
| --- | --- | --- | --- |
| nitro | CC(C)(C)CNS(=O)(=O)C[N+](=O)[O-] | CC(C)(C)CNS(=O)(=O)[CH-][N+](=O)[O-] | 328.3 |
| formyl | CC(C)(C)CNS(=O)(=O)CC=O | CC(C)(C)CNS(=O)(=O)[CH-]C=O | 334.9 |
| methylsulfonyl | CC(C)(C)CNS(=O)(=O)CS(C)(=O)=O | CC(C)(C)CNS(=O)(=O)[CH-]S(C)(=O)=O | 336.4 |
| carboxy | CC(C)(C)CNS(=O)(=O)CC(=O)O | CC(C)(C)CNS(=O)(=O)[CH-]C(=O)O | 336.9 |
| cyano | CC(C)(C)CNS(=O)(=O)CC#N | CC(C)(C)CNS(=O)(=O)[CH-]C#N | 337.8 |
| methoxycarbonyl | COC(=O)CS(=O)(=O)NCC(C)(C)C | COC(=O)[CH-]S(=O)(=O)NCC(C)(C)C | 340.4 |
| acetyl | CC(=O)CS(=O)(=O)NCC(C)(C)C | CC(=O)[CH-]S(=O)(=O)NCC(C)(C)C | 341.0 |
| carbamoyl | CC(C)(C)CNS(=O)(=O)CC(N)=O | CC(C)(C)CNS(=O)(=O)[CH-]C(N)=O | 342.9 |
| trifluoromethyl | CC(C)(C)CNS(=O)(=O)CC(F)(F)F | CC(C)(C)CNS(=O)(=O)[CH-]C(F)(F)F | 347.1 |
| ethynyl | C#CCS(=O)(=O)NCC(C)(C)C | C#C[CH-]S(=O)(=O)NCC(C)(C)C | 349.6 |
| phenyl | CC(C)(C)CNS(=O)(=O)Cc1ccccc1 | CC(C)(C)CNS(=O)(=O)[CH-]c1ccccc1 | 352.4 |
| vinyl | C=CCS(=O)(=O)NCC(C)(C)C | C=C[CH-]S(=O)(=O)NCC(C)(C)C | 354.4 |
| methylthio | CSCS(=O)(=O)NCC(C)(C)C | CS[CH-]S(=O)(=O)NCC(C)(C)C | 355.5 |
| bromo | CC(C)(C)CNS(=O)(=O)CBr | CC(C)(C)CNS(=O)(=O)[CH-]Br | 355.7 |
| mercapto | CC(C)(C)CNS(=O)(=O)CS | CC(C)(C)CNS(=O)(=O)[CH-]S | 355.8 |
| chloro | CC(C)(C)CNS(=O)(=O)CCl | CC(C)(C)CNS(=O)(=O)[CH-]Cl | 357.7 |
| hydroxymethyl | CC(C)(C)CNS(=O)(=O)CCO | CC(C)(C)CNS(=O)(=O)[CH-]CO | 359.2 |
| acetamido | CC(=O)NCS(=O)(=O)NCC(C)(C)C | CC(=O)N[CH-]S(=O)(=O)NCC(C)(C)C | 359.8 |
| acetoxy | CC(=O)OCS(=O)(=O)NCC(C)(C)C | CC(=O)O[CH-]S(=O)(=O)NCC(C)(C)C | 362.8 |
| aminomethyl | CC(C)(C)CNS(=O)(=O)CCN | CC(C)(C)CNS(=O)(=O)[CH-]CN | 365.9 |
| benzyl | CC(C)(C)CNS(=O)(=O)CCc1ccccc1 | CC(C)(C)CNS(=O)(=O)[CH-]Cc1ccccc1 | 366.0 |
| fluoro | CC(C)(C)CNS(=O)(=O)CF | CC(C)(C)CNS(=O)(=O)[CH-]F | 366.5 |
| tert-butyl | CC(C)(C)CNS(=O)(=O)CC(C)(C)C | CC(C)(C)[CH-]S(=O)(=O)NCC(C)(C)C | 366.6 |
| isopropyl | CC(C)CS(=O)(=O)NCC(C)(C)C | CC(C)[CH-]S(=O)(=O)NCC(C)(C)C | 366.6 |
| H | CC(C)(C)CNS(C)(=O)=O | [CH2-]S(=O)(=O)NCC(C)(C)C | 367.4 |
| cyclopropyl | CC(C)(C)CNS(=O)(=O)CC1CC1 | CC(C)(C)CNS(=O)(=O)[CH-]C1CC1 | 367.5 |
| methoxy | COCS(=O)(=O)NCC(C)(C)C | CO[CH-]S(=O)(=O)NCC(C)(C)C | 368.5 |
| dimethylamino | CN(C)CS(=O)(=O)NCC(C)(C)C | CN(C)[CH-]S(=O)(=O)NCC(C)(C)C | 369.2 |
| ethyl | CCCS(=O)(=O)NCC(C)(C)C | CC[CH-]S(=O)(=O)NCC(C)(C)C | 369.3 |
| methyl | CCS(=O)(=O)NCC(C)(C)C | C[CH-]S(=O)(=O)NCC(C)(C)C | 369.4 |
| amino | CC(C)(C)CNS(=O)(=O)CN | CC(C)(C)CNS(=O)(=O)[CH-]N | 369.6 |
| hydroxy | CC(C)(C)CNS(=O)(=O)CO | CC(C)(C)CNS(=O)(=O)[CH-]O | 370.4 |

**Hydrogenation of the C=C bond with [H][H]**

| substituent | molecule | product | reaction enthalpy (kcal/mol) |
| --- | --- | --- | --- |
| trifluoromethoxy | C=CC(OC(C)=O)OC(F)(F)F | CCC(OC(C)=O)OC(F)(F)F | -33.7 |
| nitro | C=CC(OC(C)=O)[N+](=O)[O-] | CCC(OC(C)=O)[N+](=O)[O-] | -33.4 |
| hydroxy | C=CC(O)OC(C)=O | CCC(O)OC(C)=O | -33.1 |
| phenoxy | C=CC(OC(C)=O)Oc1ccccc1 | CCC(OC(C)=O)Oc1ccccc1 | -33.0 |
| acetoxy | C=CC(OC(C)=O)OC(C)=O | CCC(OC(C)=O)OC(C)=O | -33.0 |
| methoxy | C=CC(OC)OC(C)=O | CCC(OC)OC(C)=O | -33.0 |
| cyano | C=CC(C#N)OC(C)=O | CCC(C#N)OC(C)=O | -32.9 |
| chloro | C=CC(Cl)OC(C)=O | CCC(Cl)OC(C)=O | -32.8 |
| 2-furyl | C=CC(OC(C)=O)c1ccco1 | CCC(OC(C)=O)c1ccco1 | -32.8 |
| 2-thienyl | C=CC(OC(C)=O)c1cccs1 | CCC(OC(C)=O)c1cccs1 | -32.7 |
| carbamoyl | C=CC(OC(C)=O)C(N)=O | CCC(OC(C)=O)C(N)=O | -32.7 |
| propynyl | C=CC(C#CC)OC(C)=O | CC#CC(CC)OC(C)=O | -32.5 |
| methoxycarbonyl | C=CC(OC(C)=O)C(=O)OC | CCC(OC(C)=O)C(=O)OC | -32.4 |
| cyanomethyl | C=CC(CC#N)OC(C)=O | CCC(CC#N)OC(C)=O | -32.4 |
| acetamido | C=CC(NC(C)=O)OC(C)=O | CCC(NC(C)=O)OC(C)=O | -32.4 |
| 4-pyridyl | C=CC(OC(C)=O)c1ccncc1 | CCC(OC(C)=O)c1ccncc1 | -32.3 |
| propargyl | C#CCC(C=C)OC(C)=O | C#CCC(CC)OC(C)=O | -32.3 |
| 2-oxopropyl | C=CC(CC(C)=O)OC(C)=O | CCC(CC(C)=O)OC(C)=O | -32.2 |
| vinyl | C=CC(C=C)OC(C)=O | C=CC(CC)OC(C)=O | -32.1 |
| 4-nitrophenyl | C=CC(OC(C)=O)c1ccc([N+](=O)[O-])cc1 | CCC(OC(C)=O)c1ccc([N+](=O)[O-])cc1 | -32.1 |
| 4-cyanophenyl | C=CC(OC(C)=O)c1ccc(C#N)cc1 | CCC(OC(C)=O)c1ccc(C#N)cc1 | -32.1 |
| fluoromethyl | C=CC(CF)OC(C)=O | CCC(CF)OC(C)=O | -32.1 |
| benzyl | C=CC(Cc1ccccc1)OC(C)=O | CCC(Cc1ccccc1)OC(C)=O | -32.1 |
| 2-hydroxyethyl | C=CC(CCO)OC(C)=O | CCC(CCO)OC(C)=O | -32.1 |
| formyl | C=CC(C=O)OC(C)=O | CCC(C=O)OC(C)=O | -32.1 |
| 4-(trifluoromethyl)phenyl | C=CC(OC(C)=O)c1ccc(C(F)(F)F)cc1 | CCC(OC(C)=O)c1ccc(C(F)(F)F)cc1 | -32.0 |
| phenyl | C=CC(OC(C)=O)c1ccccc1 | CCC(OC(C)=O)c1ccccc1 | -32.0 |
| methylsulfonyl | C=CC(OC(C)=O)S(C)(=O)=O | CCC(OC(C)=O)S(C)(=O)=O | -32.0 |
| 4-chlorophenyl | C=CC(OC(C)=O)c1ccc(Cl)cc1 | CCC(OC(C)=O)c1ccc(Cl)cc1 | -31.9 |
| methyl | C=CC(C)OC(C)=O | CCC(C)OC(C)=O | -31.9 |
| H | C=CCOC(C)=O | CCCOC(C)=O | -31.7 |
| cyclobutyl | C=CC(OC(C)=O)C1CCC1 | CCC(OC(C)=O)C1CCC1 | -31.6 |
| ethyl | C=CC(CC)OC(C)=O | CCC(CC)OC(C)=O | -31.4 |
| dimethylamino | C=CC(OC(C)=O)N(C)C | CCC(OC(C)=O)N(C)C | -31.4 |
| dihydroxyboryl | C=CC(OC(C)=O)B(O)O | CCC(OC(C)=O)B(O)O | -31.4 |
| mercapto | C=CC(S)OC(C)=O | CCC(S)OC(C)=O | -31.2 |
| tert-butyl | C=CC(OC(C)=O)C(C)(C)C | CCC(OC(C)=O)C(C)(C)C | -30.8 |
| dimethylphosphino | C=CC(OC(C)=O)P(C)C | CCC(OC(C)=O)P(C)C | -30.7 |
| amino | C=CC(N)OC(C)=O | CCC(N)OC(C)=O | -30.7 |
| trimethylsilyl | C=CC(OC(C)=O)[Si](C)(C)C | CCC(OC(C)=O)[Si](C)(C)C | -30.0 |

**Proton affinity**

| substituent | molecule | product | proton affinity (kcal/mol) |
| --- | --- | --- | --- |
| nitro | COc1cc([N+](=O)[O-])[nH]n1 | COc1cc([N+](=O)[O-])[nH][nH+]1 | 202.7 |
| cyano | COc1cc(C#N)[nH]n1 | COc1cc(C#N)[nH][nH+]1 | 204.0 |
| trifluoromethyl | COc1cc(C(F)(F)F)[nH]n1 | COc1cc(C(F)(F)F)[nH][nH+]1 | 208.5 |
| methylsulfonyl | COc1cc(S(C)(=O)=O)[nH]n1 | COc1cc(S(C)(=O)=O)[nH][nH+]1 | 209.7 |
| formyl | COc1cc(C=O)[nH]n1 | COc1cc(C=O)[nH][nH+]1 | 210.6 |
| carboxy | COc1cc(C(=O)O)[nH]n1 | COc1cc(C(=O)O)[nH][nH+]1 | 212.4 |
| fluoro | COc1cc(F)[nH]n1 | COc1cc(F)[nH][nH+]1 | 212.9 |
| chloro | COc1cc(Cl)[nH]n1 | COc1cc(Cl)[nH][nH+]1 | 213.7 |
| acetyl | COc1cc(C(C)=O)[nH]n1 | COc1cc(C(C)=O)[nH][nH+]1 | 214.2 |
| bromo | COc1cc(Br)[nH]n1 | COc1cc(Br)[nH][nH+]1 | 214.3 |
| carbamoyl | COc1cc(C(N)=O)[nH]n1 | COc1cc(C(N)=O)[nH][nH+]1 | 215.2 |
| methoxycarbonyl | COC(=O)c1cc(OC)n[nH]1 | COC(=O)c1cc(OC)[nH+][nH]1 | 215.4 |
| ethynyl | C#Cc1cc(OC)n[nH]1 | C#Cc1cc(OC)[nH+][nH]1 | 216.2 |
| mercapto | COc1cc(S)[nH]n1 | COc1cc(S)[nH][nH+]1 | 216.9 |
| H | COc1cc[nH]n1 | COc1cc[nH][nH+]1 | 217.5 |
| hydroxy | COc1cc(O)[nH]n1 | COc1cc(O)[nH][nH+]1 | 220.9 |
| vinyl | C=Cc1cc(OC)n[nH]1 | C=Cc1cc(OC)[nH+][nH]1 | 220.9 |
| methylthio | COc1cc(SC)[nH]n1 | COc1cc(SC)[nH][nH+]1 | 221.9 |
| methyl | COc1cc(C)[nH]n1 | COc1cc(C)[nH][nH+]1 | 222.2 |
| acetoxy | COc1cc(OC(C)=O)[nH]n1 | COc1cc(OC(C)=O)[nH][nH+]1 | 222.6 |
| ethyl | CCc1cc(OC)n[nH]1 | CCc1cc(OC)[nH+][nH]1 | 223.1 |
| phenyl | COc1cc(-c2ccccc2)[nH]n1 | COc1cc(-c2ccccc2)[nH][nH+]1 | 223.4 |
| hydroxymethyl | COc1cc(CO)[nH]n1 | COc1cc(CO)[nH][nH+]1 | 223.7 |
| isopropyl | COc1cc(C(C)C)[nH]n1 | COc1cc(C(C)C)[nH][nH+]1 | 224.1 |
| cyclopropyl | COc1cc(C2CC2)[nH]n1 | COc1cc(C2CC2)[nH][nH+]1 | 224.7 |
| tert-butyl | COc1cc(C(C)(C)C)[nH]n1 | COc1cc(C(C)(C)C)[nH][nH+]1 | 225.1 |
| benzyl | COc1cc(Cc2ccccc2)[nH]n1 | COc1cc(Cc2ccccc2)[nH][nH+]1 | 226.2 |
| acetamido | COc1cc(NC(C)=O)[nH]n1 | COc1cc(NC(C)=O)[nH][nH+]1 | 226.2 |
| aminomethyl | COc1cc(CN)[nH]n1 | COc1cc(CN)[nH][nH+]1 | 226.4 |
| amino | COc1cc(N)[nH]n1 | COc1cc(N)[nH][nH+]1 | 227.5 |
| dimethylamino | COc1cc(N(C)C)[nH]n1 | COc1cc(N(C)C)[nH][nH+]1 | 232.8 |